Geometry, calculated (isolated molecules, Å, at the energy minimum)

**O=C(Nc1ccccc1)[C@@H]1CC[C@H]2CCC[C@H]2C1, C16H21NO**

39
O=C(Nc1ccccc1)[C@@H]1CC[C@H]2CCC[C@H]2C1
O 0.165 0.270 -2.358
C -0.378 0.016 -1.299
N -1.558 -0.672 -1.191
C -2.350 -1.233 -2.208
C -2.013 -1.182 -3.561
C -2.861 -1.774 -4.492
C -4.032 -2.410 -4.103
C -4.362 -2.456 -2.752
C -3.528 -1.872 -1.812
C 0.230 0.426 0.029
C 0.540 1.922 0.034
C 1.181 2.328 1.355
C 2.479 1.566 1.615
C 2.957 1.724 3.058
C 2.113 0.715 3.865
C 1.612 -0.328 2.840
C 2.271 0.050 1.503
C 1.513 -0.381 0.253
H -1.902 -0.805 -0.257
H -1.107 -0.688 -3.866
H -2.593 -1.732 -5.539
H -4.680 -2.864 -4.838
H -5.269 -2.946 -2.428
H -3.788 -1.909 -0.761
H -0.480 0.215 0.836
H -0.374 2.494 -0.139
H 1.213 2.134 -0.799
H 1.386 3.401 1.362
H 0.475 2.142 2.171
H 3.231 1.906 0.898
H 2.852 2.746 3.425
H 4.014 1.460 3.121
H 1.272 1.212 4.347
H 2.701 0.255 4.657
H 0.525 -0.284 2.755
H 1.862 -1.349 3.127
H 3.261 -0.415 1.475
H 2.143 -0.236 -0.628
H 1.280 -1.448 0.305

Rotational constants (GHz): 1.345, 0.164, 0.157

**O=C(Nc1ccccc1)[C@@H]1CC[C@@H]2Oc3cnncc3[C@@H]2C1, C17H17N3O2**

39
O=C(Nc1ccccc1)[C@@H]1CC[C@@H]2Oc3cnncc3[C@@H]2C1
O 0.802 1.307 -1.107
C -0.287 0.838 -0.833
N -1.357 0.831 -1.682
C -1.441 1.323 -2.999
C -2.682 1.222 -3.632
C -2.844 1.670 -4.934
C -1.769 2.227 -5.620
C -0.539 2.329 -4.984
C -0.359 1.883 -3.679
C -0.547 0.199 0.520
C -0.304 1.222 1.630
C -0.585 0.606 2.993
C 0.170 -0.678 3.241
O 1.556 -0.386 3.594
C 2.247 -1.499 3.258
C 3.534 -1.833 3.647
N 4.095 -2.975 3.238
N 3.437 -3.814 2.445
C 2.199 -3.509 2.035
C 1.552 -2.351 2.425
C 0.262 -1.664 2.062
C 0.421 -0.970 0.703
H -2.201 0.417 -1.326
H -3.521 0.789 -3.101
H -3.810 1.583 -5.411
H -1.891 2.576 -6.635
H 0.303 2.761 -5.507
H 0.596 1.962 -3.190
H -1.581 -0.160 0.578
H -0.938 2.098 1.486
H 0.732 1.557 1.562
H -0.352 1.306 3.795
H -1.651 0.376 3.074
H -0.252 -1.201 4.104
H 4.135 -1.205 4.289
H 1.742 -4.237 1.378
H -0.603 -2.327 2.059
H 1.431 -0.566 0.614
H 0.303 -1.708 -0.093

Rotational constants (GHz): 0.744, 0.114, 0.107

**O=C(Nc1ccccc1)[C@@H]1CC[C@@H]2Oc3cnncc3[C@H]2C1, C17H17N3O2**

39
O=C(Nc1ccccc1)[C@@H]1CC[C@@H]2Oc3cnncc3[C@H]2C1
O -1.078 -1.030 1.318
C 0.069 -1.137 0.923
N 0.490 -2.112 0.062
C -0.259 -3.124 -0.567
C -1.621 -3.327 -0.340
C -2.271 -4.358 -1.011
C -1.593 -5.186 -1.896
C -0.235 -4.978 -2.116
C 0.427 -3.954 -1.456
C 1.176 -0.168 1.326
C 0.838 0.541 2.649
C -0.217 1.658 2.551
C 0.227 2.558 1.437
O -0.615 3.709 1.169
C -0.353 4.007 -0.129
C -0.634 5.193 -0.785
N -0.299 5.359 -2.069
N 0.307 4.393 -2.749
C 0.569 3.222 -2.151
C 0.259 2.980 -0.827
C 0.306 1.808 0.112
C 1.455 0.823 0.171
H 1.468 -2.101 -0.171
H -2.151 -2.689 0.345
H -3.326 -4.511 -0.831
H -2.113 -5.983 -2.407
H 0.310 -5.610 -2.801
H 1.484 -3.793 -1.632
H 2.082 -0.759 1.489
H 0.510 -0.203 3.374
H 1.765 0.976 3.032
H -0.267 2.194 3.498
H -1.196 1.239 2.331
H 1.224 2.962 1.660
H -1.120 6.029 -0.305
H 1.046 2.484 -2.782
H -0.630 1.250 -0.017
H 2.389 1.355 0.367
H 1.575 0.287 -0.772

Rotational constants (GHz): 0.539, 0.141, 0.124